Computed positions (nm) and forces (kJ/mol/nm, ±9), distorted molecules. Atoms in the order of the SMILES, hydrogens last

CS(=O)(=O)[C@@H](CO)CC(=O)O:

Energy above the relaxed shape: 631.8 kJ/mol

atom x y z Fx Fy Fz
C1 -0.0202 0.0145 -0.2444 4230 -2268 -2160
S2 0.0748 0.1180 -0.1321 -1344 -12468 352
O3 0.2058 0.0814 -0.1551 3960 -914 262
O4 0.0356 0.2402 -0.1526 -3797 12339 -1142
C5 0.0176 0.0543 0.0319 10604 1532 -3913
C6 -0.0999 0.0955 0.0691 -11226 5487 -2174
O7 -0.2108 0.0191 0.0101 21539 -5408 -4089
C8 0.0616 -0.0851 0.0479 -1661 -2044 1680
C9 0.0755 -0.1090 0.2000 53 -9580 -7975
O10 0.0843 -0.0430 0.2864 371 8586 8744
O11 0.0957 -0.2474 0.2190 -133 -1086 2299
H12 -0.1206 0.0185 -0.2335 -2970 525 462
H13 0.0104 -0.1002 -0.2371 -398 2382 103
H14 0.0132 0.0455 -0.3517 -610 -321 1845
H15 0.0917 0.1310 0.0818 -920 -1553 25
H16 -0.1342 0.2147 0.0622 1622 -2531 -704
H17 -0.1172 0.0885 0.1630 -486 -907 6368
H18 -0.2843 0.0350 0.0207 -19810 5335 3649
H19 0.1584 -0.1175 0.0122 143 517 -594
H20 -0.0179 -0.1570 0.0080 1118 910 560
H21 0.1043 -0.2736 0.3231 -285 1468 -3603

CO[C@@H]1CC[C@H](C#N)C1:

Energy above the relaxed shape: 191.8 kJ/mol

atom x y z Fx Fy Fz
C1 0.1674 -0.1205 -0.0964 933 -8753 1151
O2 0.1028 -0.1029 0.0212 -427 2243 120
C3 0.0925 0.0381 0.0247 -800 962 1281
C4 0.0222 0.0721 0.1549 -32 233 38
C5 -0.1229 0.0304 0.1287 32 34 -24
C6 -0.1447 0.0558 -0.0233 -13 38 10
C7 -0.2016 -0.0608 -0.0906 -46 -90 -49
N8 -0.2454 -0.1532 -0.1448 38 77 43
C9 -0.0050 0.0915 -0.0800 -59 33 27
H10 0.1855 -0.2589 -0.0757 -115 3007 -996
H11 0.2694 -0.1044 -0.1020 1799 1488 -80
H12 0.1149 -0.1382 -0.1838 -1243 794 -1638
H13 0.1919 0.0830 0.0156 -24 -31 42
H14 0.0666 0.0200 0.2395 8 1 -9
H15 0.0294 0.1796 0.1725 -24 -23 42
H16 -0.1355 -0.0753 0.1503 -12 -27 8
H17 -0.1944 0.0860 0.1887 -4 -6 8
H18 -0.2138 0.1384 -0.0393 10 -14 -1
H19 0.0114 0.0514 -0.1796 -33 48 10
H20 0.0054 0.1998 -0.0856 14 -11 19

O=C(O)C/N=C\C=C\OC(F)(F)F:

Energy above the relaxed shape: 42.6 kJ/mol

atom x y z Fx Fy Fz
O1 -0.2159 -0.2990 0.3039 -227 458 -345
C2 -0.1159 -0.2806 0.2404 581 -584 549
O3 -0.0135 -0.3673 0.2495 842 804 -1143
C4 -0.0908 -0.1595 0.1513 -71 -5 -1012
N5 0.0434 -0.1604 0.0880 -2070 -4479 3973
C6 0.0787 -0.0756 0.0099 -782 4468 -1839
C7 0.0007 0.0438 -0.0273 741 230 -1105
C8 0.0569 0.1301 -0.1139 -1530 237 719
O9 -0.0130 0.2407 -0.1557 -731 -47 360
C10 0.0479 0.3250 -0.2425 230 -418 1035
F11 0.1599 0.3728 -0.1846 -269 6 -801
F12 -0.0338 0.4242 -0.2690 240 -174 -50
F13 0.0786 0.2594 -0.3532 386 412 -311
H14 0.0568 -0.3301 0.1885 -676 -469 721
H15 -0.1699 -0.1597 0.0739 284 -19 307
H16 -0.1070 -0.0713 0.2122 98 185 123
H17 0.1766 -0.0768 -0.0243 1782 -229 -909
H18 -0.1003 0.0606 0.0048 -151 -48 170
H19 0.1538 0.1235 -0.1522 1322 -329 -441

COc1ccc(C(=O)CCC(=O)CO)cc1:

Energy above the relaxed shape: 213.8 kJ/mol

atom x y z Fx Fy Fz
C1 0.5268 -0.1873 -0.0356 2076 1044 -2028
O2 0.4123 -0.2409 -0.0924 -3202 324 399
C3 0.2903 -0.1784 -0.0539 4014 2558 2109
C4 0.2935 -0.0599 0.0293 -1268 -1624 -1388
C5 0.1692 -0.0034 0.0562 2839 3566 2231
C6 0.0535 -0.0481 0.0128 -3549 -2303 -1144
C7 -0.0772 0.0242 0.0484 1074 -4430 -3316
O8 -0.0756 0.1255 0.1048 -159 3670 2248
C9 -0.2106 -0.0407 -0.0011 3739 -3072 2781
C10 -0.3110 0.0415 0.0486 -6650 2524 1126
C11 -0.3258 0.1774 -0.0190 -564 -681 5942
O12 -0.2990 0.1912 -0.1289 1683 714 -7119
C13 -0.3697 0.2979 0.0597 967 807 382
O14 -0.3723 0.4182 -0.0176 568 -1911 -1374
C15 0.0549 -0.1710 -0.0616 -4317 2957 951
C16 0.1697 -0.2260 -0.0922 1808 -3894 -2393
H17 0.6061 -0.2520 -0.0817 -414 712 765
H18 0.5328 -0.1893 0.0719 -258 -133 426
H19 0.5470 -0.0795 -0.0734 -384 -1520 666
H20 0.3763 -0.0057 0.0679 823 -232 -22
H21 0.1688 0.0948 0.1152 -29 -1472 -764
H22 -0.2127 -0.1453 0.0508 -40 1572 -1001
H23 -0.2124 -0.0549 -0.1038 51 -145 -1827
H24 -0.4156 0.0001 0.0309 893 8 -432
H25 -0.3294 0.0564 0.1544 1191 -112 488
H26 -0.4626 0.2750 0.1043 -1406 19 372
H27 -0.3005 0.3089 0.1439 123 0 -143
H28 -0.3384 0.3849 -0.1075 -666 796 1582
H29 -0.0443 -0.2057 -0.0988 1179 -131 267
H30 0.1734 -0.3177 -0.1528 -121 389 220

CC(=O)c1cccc(CC(C)C)c1:

Energy above the relaxed shape: 749.6 kJ/mol

atom x y z Fx Fy Fz
C1 0.3320 0.3262 0.0351 1205 -4179 1021
C2 0.2277 0.2309 0.0990 -2545 -826 -3598
O3 0.2111 0.2073 0.2123 1058 23 3825
C4 0.1108 0.1655 0.0098 5463 4170 -2453
C5 0.1193 0.1985 -0.1224 -3588 -3845 -3260
C6 0.0257 0.1239 -0.2178 -275 2341 2784
C7 -0.0861 0.0508 -0.1646 13935 7879 12486
C8 -0.0818 0.0277 -0.0221 219 1165 -5155
C9 -0.1777 -0.0678 0.0229 457 2531 5689
C10 -0.1024 -0.1866 0.0703 -13423 -5429 -10832
C11 -0.2292 -0.2746 0.1387 2536 -3547 -550
C12 -0.0610 -0.2738 -0.0561 -2546 -872 -692
C13 0.0185 0.0842 0.0526 -2735 -1433 -3375
H14 0.3933 0.3554 0.1173 449 547 341
H15 0.2758 0.3997 -0.0044 -1391 2697 -1424
H16 0.3958 0.2749 -0.0428 -859 541 777
H17 0.1952 0.2503 -0.1686 1469 1288 -567
H18 0.0204 0.1560 -0.3218 405 -336 68
H19 -0.1341 0.0196 -0.2259 -10835 -6949 -11744
H20 -0.2155 -0.0090 0.1219 -28 -1624 -1722
H21 -0.2593 -0.0863 -0.0396 -878 -410 -928
H22 -0.0451 -0.1848 0.1354 9651 1212 9962
H23 -0.2713 -0.2305 0.2270 150 261 498
H24 -0.3135 -0.2985 0.0707 683 489 -14
H25 -0.1845 -0.3949 0.1666 -1215 3439 -489
H26 -0.0429 -0.3800 -0.0364 626 360 671
H27 0.0225 -0.2297 -0.1078 115 33 -467
H28 -0.1570 -0.3000 -0.1344 2293 1611 1901
H29 0.0115 0.0773 0.1464 -396 -1140 7245

OB(O)/C=C/C=C\C=C/c1ccco1:

Energy above the relaxed shape: 35.9 kJ/mol

atom x y z Fx Fy Fz
O1 -0.3804 0.2346 -0.1843 -146 1204 114
B2 -0.4143 0.1078 -0.2111 371 -941 -108
O3 -0.5352 0.0828 -0.2679 -497 -432 -311
C4 -0.3103 -0.0028 -0.1777 1913 -659 1079
C5 -0.1870 0.0259 -0.1150 -2807 -2148 -1680
C6 -0.0942 -0.0805 -0.0837 1748 1814 971
C7 0.0300 -0.0550 -0.0256 -2157 168 -745
C8 0.0847 0.0735 0.0050 251 1035 -266
C9 0.1979 0.0975 0.0773 -1202 610 -528
C10 0.2689 -0.0004 0.1493 1415 -1913 1000
C11 0.2463 -0.1262 0.2036 519 903 -4
C12 0.3682 -0.1676 0.2677 -209 268 -438
C13 0.4587 -0.0689 0.2447 -61 141 -180
O14 0.4001 0.0312 0.1737 499 447 172
H15 -0.4495 0.2971 -0.2099 236 -202 100
H16 -0.5503 -0.0100 -0.2900 115 435 177
H17 -0.3293 -0.1121 -0.1962 93 1099 77
H18 -0.1686 0.1272 -0.0936 477 970 325
H19 -0.1222 -0.1815 -0.1034 -185 -437 -152
H20 0.0884 -0.1380 -0.0008 847 -1164 269
H21 0.0372 0.1608 -0.0409 132 -322 231
H22 0.2354 0.1996 0.0884 -150 -348 -188
H23 0.1530 -0.1766 0.2017 -436 -340 117
H24 0.3878 -0.2582 0.3212 -80 -184 68
H25 0.5650 -0.0568 0.2678 -684 -3 -97

OCC/C=C\F:

Energy above the relaxed shape: 318.3 kJ/mol

atom x y z Fx Fy Fz
O1 0.1216 0.1474 -0.0382 4496 -1133 2021
C2 0.0102 0.1190 -0.1100 -2571 468 5261
C3 -0.0830 0.0273 -0.0158 1332 -836 -2120
C4 -0.0205 -0.1238 0.0021 -4819 12930 15941
C5 0.0151 -0.1547 0.1336 940 -3472 -5250
F6 0.0074 -0.0861 0.2405 -670 1680 1638
H7 0.1626 0.0706 0.0121 -969 1080 -1236
H8 -0.0250 0.2235 -0.0960 -1237 -797 -2022
H9 0.0207 0.0637 -0.1945 534 -568 -3046
H10 -0.1738 0.0231 -0.0748 -563 -300 392
H11 -0.0949 0.0884 0.0740 -116 -822 199
H12 0.0043 -0.1737 -0.0622 4178 -9383 -11966
H13 0.0635 -0.2558 0.1480 -535 1153 188

CP(C)/C=C/C=C/N:

Energy above the relaxed shape: 36.1 kJ/mol

atom x y z Fx Fy Fz
C1 0.1407 0.1472 0.2410 -1 -11 10
P2 -0.0238 0.1359 0.1594 -10 4 12
C3 -0.1109 0.0401 0.2903 -1 5 -21
C4 0.0097 0.0027 0.0423 -19 -15 -112
C5 -0.0204 0.0141 -0.0884 -61 108 -49
C6 0.0022 -0.0875 -0.1884 1024 -1335 2411
C7 -0.0264 -0.0782 -0.3144 -2715 5131 -2696
N8 -0.0061 -0.1571 -0.4210 664 -1754 -437
H9 0.1772 0.0491 0.2720 1 3 0
H10 0.2125 0.1917 0.1723 4 4 -6
H11 0.1332 0.2114 0.3288 -1 0 -3
H12 -0.2094 0.0108 0.2543 0 3 4
H13 -0.0553 -0.0495 0.3185 5 -10 4
H14 -0.1240 0.1027 0.3785 1 6 3
H15 0.0551 -0.0895 0.0784 12 -14 5
H16 -0.0657 0.1068 -0.1228 -2 -1 -19
H17 0.0474 -0.1811 -0.1572 88 -37 347
H18 -0.0754 0.0249 -0.3483 952 -2007 735
H19 -0.0692 -0.1515 -0.4989 -68 179 167
H20 0.0128 -0.2521 -0.3934 125 -261 -356